Bonds broken and formed, calculated (isolated molecules, 298.15 K, bond dissociation enthalpies in kJ/mol, ±2 kJ/mol)

C#CCCC(O)(C#N)C1CC1 + methane, C → C#CCCC + N#CC(O)C1CC1
Broken: C-C in C#CCCC(O)(C#N)C1CC1 325.8, C-H in methane, C 438.0
Formed: C-C in C#CCCC 379.0, C-H in N#CC(O)C1CC1 353.1
ΔH = 763.8 - 732.1 = 31.7 kJ/mol

C=C(C)C(O)(C#N)CCc1ccccc1 + chloromethane, CCl → CC(O)(C#N)CCc1ccccc1 + C=C(C)Cl
Broken: C-C in C=C(C)C(O)(C#N)CCc1ccccc1 357.7, C-Cl in chloromethane, CCl 349.7
Formed: C-C in CC(O)(C#N)CCc1ccccc1 333.0, C-Cl in C=C(C)Cl 393.3
ΔH = 707.4 - 726.3 = -18.9 kJ/mol